# Proton affinities (computed, gas phase, 298.15 K, machine-learned potential, ±0.5 kcal/mol)

## CN(C)c1cc[nH]n1

ion formed	atom	proton affinity (kcal/mol)
C[NH+](C)c1cc[nH]n1	N	224.8

## CN(C)c1ccn[nH]1

ion formed	atom	proton affinity (kcal/mol)
CN(C)c1cc[nH+][nH]1	N	228.4
C[NH+](C)c1ccn[nH]1	N	212.1

## COCc1cc[nH]n1

ion formed	atom	proton affinity (kcal/mol)
COCc1cc[nH][nH+]1	N	221.7
C[OH+]Cc1cc[nH]n1	O	205.4

## COc1cc(S)[nH]n1

ion formed	atom	proton affinity (kcal/mol)
COc1cc(S)[nH][nH+]1	N	216.9
C[OH+]c1cc(S)[nH]n1	O	183.7
COc1cc([SH2+])[nH]n1	S	178.0